# Torsional profiles, calculated (gas phase, the rest relaxed at each angle, atoms numbered as in the SMILES, hydrogens last, ±0.1 kcal/mol)

## C/C=C/CBr

{"c2_c3_c4_br5_angle_degrees": 0, "torsional_energy_kcal_per_mol": 1.4}
{"c2_c3_c4_br5_angle_degrees": 30, "torsional_energy_kcal_per_mol": 2.2}
{"c2_c3_c4_br5_angle_degrees": 60, "torsional_energy_kcal_per_mol": 2.6}
{"c2_c3_c4_br5_angle_degrees": 90, "torsional_energy_kcal_per_mol": 0.8}
{"c2_c3_c4_br5_angle_degrees": 120, "torsional_energy_kcal_per_mol": 0.0}
{"c2_c3_c4_br5_angle_degrees": 150, "torsional_energy_kcal_per_mol": 1.7}
{"c2_c3_c4_br5_angle_degrees": 180, "torsional_energy_kcal_per_mol": 3.5}
{"c2_c3_c4_br5_angle_degrees": 210, "torsional_energy_kcal_per_mol": 1.7}
{"c2_c3_c4_br5_angle_degrees": 240, "torsional_energy_kcal_per_mol": 0.0}
{"c2_c3_c4_br5_angle_degrees": 270, "torsional_energy_kcal_per_mol": 0.8}
{"c2_c3_c4_br5_angle_degrees": 300, "torsional_energy_kcal_per_mol": 2.6}
{"c2_c3_c4_br5_angle_degrees": 330, "torsional_energy_kcal_per_mol": 2.2}

## COc1ccc(C2C=CC=C2)cc1

{"c1_o2_c3_c4_angle_degrees": 0, "torsional_energy_kcal_per_mol": 0.2}
{"c1_o2_c3_c4_angle_degrees": 30, "torsional_energy_kcal_per_mol": 1.2}
{"c1_o2_c3_c4_angle_degrees": 60, "torsional_energy_kcal_per_mol": 2.7}
{"c1_o2_c3_c4_angle_degrees": 90, "torsional_energy_kcal_per_mol": 3.0}
{"c1_o2_c3_c4_angle_degrees": 120, "torsional_energy_kcal_per_mol": 2.8}
{"c1_o2_c3_c4_angle_degrees": 150, "torsional_energy_kcal_per_mol": 1.2}
{"c1_o2_c3_c4_angle_degrees": 180, "torsional_energy_kcal_per_mol": 0.0}
{"c1_o2_c3_c4_angle_degrees": 210, "torsional_energy_kcal_per_mol": 1.2}
{"c1_o2_c3_c4_angle_degrees": 240, "torsional_energy_kcal_per_mol": 2.8}
{"c1_o2_c3_c4_angle_degrees": 270, "torsional_energy_kcal_per_mol": 3.0}
{"c1_o2_c3_c4_angle_degrees": 300, "torsional_energy_kcal_per_mol": 2.7}
{"c1_o2_c3_c4_angle_degrees": 330, "torsional_energy_kcal_per_mol": 1.2}

## c1coc(-c2ccno2)c1

{"o3_c4_c5_c6_angle_degrees": 0, "torsional_energy_kcal_per_mol": 0.0}
{"o3_c4_c5_c6_angle_degrees": 30, "torsional_energy_kcal_per_mol": 1.0}
{"o3_c4_c5_c6_angle_degrees": 60, "torsional_energy_kcal_per_mol": 3.4}
{"o3_c4_c5_c6_angle_degrees": 90, "torsional_energy_kcal_per_mol": 4.6}
{"o3_c4_c5_c6_angle_degrees": 120, "torsional_energy_kcal_per_mol": 3.5}
{"o3_c4_c5_c6_angle_degrees": 150, "torsional_energy_kcal_per_mol": 2.2}
{"o3_c4_c5_c6_angle_degrees": 180, "torsional_energy_kcal_per_mol": 1.8}
{"o3_c4_c5_c6_angle_degrees": 210, "torsional_energy_kcal_per_mol": 2.2}
{"o3_c4_c5_c6_angle_degrees": 240, "torsional_energy_kcal_per_mol": 3.5}
{"o3_c4_c5_c6_angle_degrees": 270, "torsional_energy_kcal_per_mol": 4.6}
{"o3_c4_c5_c6_angle_degrees": 300, "torsional_energy_kcal_per_mol": 3.4}
{"o3_c4_c5_c6_angle_degrees": 330, "torsional_energy_kcal_per_mol": 1.0}

## CC(=O)Cc1cccc(C)c1

{"c1_c2_c4_c5_angle_degrees": 0, "torsional_energy_kcal_per_mol": 1.1}
{"c1_c2_c4_c5_angle_degrees": 30, "torsional_energy_kcal_per_mol": 0.6}
{"c1_c2_c4_c5_angle_degrees": 60, "torsional_energy_kcal_per_mol": 0.1}
{"c1_c2_c4_c5_angle_degrees": 90, "torsional_energy_kcal_per_mol": 0.2}
{"c1_c2_c4_c5_angle_degrees": 120, "torsional_energy_kcal_per_mol": 1.3}
{"c1_c2_c4_c5_angle_degrees": 150, "torsional_energy_kcal_per_mol": 1.4}
{"c1_c2_c4_c5_angle_degrees": 180, "torsional_energy_kcal_per_mol": 1.5}
{"c1_c2_c4_c5_angle_degrees": 210, "torsional_energy_kcal_per_mol": 1.4}
{"c1_c2_c4_c5_angle_degrees": 240, "torsional_energy_kcal_per_mol": 1.3}
{"c1_c2_c4_c5_angle_degrees": 270, "torsional_energy_kcal_per_mol": 0.2}
{"c1_c2_c4_c5_angle_degrees": 300, "torsional_energy_kcal_per_mol": 0.1}
{"c1_c2_c4_c5_angle_degrees": 330, "torsional_energy_kcal_per_mol": 0.6}